**Computed reaction thermochemistry (isolated molecules, 298.15 K, ±0.7 kcal/mol)**

reaction,type,reaction enthalpy (kcal/mol)
NC1SCCCC1S(N)(=O)=O + chlorine (ClCl) → NC1SCCCC1(Cl)S(N)(=O)=O + hydrogen chloride (Cl),chlorination of a saturated carbon,-26.6
C#CCC=CC=CC(=O)O + bromine (BrBr) → C#CCC(Br)C(Br)C=CC(=O)O,addition of bromine to the C=C bond,-22.3
CSCCCCC(C)=O + hydrogen cyanide (C#N) → CSCCCCC(C)(O)C#N,addition of hydrogen cyanide to the carbonyl group,-9.1